Conformers (computed, gas phase, atoms numbered as in the SMILES, hydrogens last, machine-learned potential, ±0.1 kcal/mol)

NN[C@]1(C(=O)O[C@@H](O)[N+](=O)[O-])CCC[C@@H](N)C1

| conformer | shape | relative energy (kcal/mol) |
| --- | --- | --- |
| 1 | H18-N1-N2-C3 147°; N1-N2-C3-C4 51°; N2-C3-C4-O5 -135°; C3-C4-O6-C7 -180°; C4-O6-C7-O8 -56°; N2 on C3 axial; C4 on C3 equatorial; N16 on C15 equatorial; hydrogen bond O8-H···O5 2.07 Å | 0.00 |
| 2 | H18-N1-N2-C3 -147°; N1-N2-C3-C4 -52°; N2-C3-C4-O5 146°; C3-C4-O6-C7 -175°; C4-O6-C7-O8 -62°; N2 on C3 axial; C4 on C3 equatorial; N16 on C15 equatorial; hydrogen bond O8-H···O5 2.12 Å | 0.66 |
| 3 | H18-N1-N2-C3 40°; N1-N2-C3-C4 -61°; N2-C3-C4-O5 -10°; C3-C4-O6-C7 178°; C4-O6-C7-O8 99°; N2 on C3 axial; C4 on C3 equatorial; N16 on C15 equatorial | 0.89 |
| 4 | H18-N1-N2-C3 -84°; N1-N2-C3-C4 -55°; N2-C3-C4-O5 150°; C3-C4-O6-C7 179°; C4-O6-C7-O8 177°; N2 on C3 axial; C4 on C3 equatorial; N16 on C15 equatorial | 2.09 |
| 5 | H18-N1-N2-C3 38°; N1-N2-C3-C4 70°; N2-C3-C4-O5 -5°; C3-C4-O6-C7 177°; C4-O6-C7-O8 115°; N2 on C3 axial; C4 on C3 equatorial; N16 on C15 equatorial | 3.73 |

NN[C@]1(C(=O)c2nnsn2)CNCN(C(=O)OC2CCOCC2)C1

| conformer | shape | relative energy (kcal/mol) |
| --- | --- | --- |
| 1 | H25-N1-N2-C3 35°; N1-N2-C3-C4 -56°; N2-C3-C4-O5 137°; C3-C4-C6-N7 -22°; C13-N14-C15-O16 -164°; O17 on C18 equatorial; hydrogen bond N1-H···O16 2.09 Å | 0.00 |
| 2 | H25-N1-N2-C3 -99°; N1-N2-C3-C4 -50°; N2-C3-C4-O5 151°; C3-C4-C6-N7 155°; C13-N14-C15-O16 -164°; O17 on C18 equatorial; hydrogen bond N1-H···O16 2.13 Å; hydrogen bond N2-H···N10 2.25 Å | 0.87 |
| 3 | H25-N1-N2-C3 -143°; N1-N2-C3-C4 -177°; N2-C3-C4-O5 -122°; C3-C4-C6-N7 166°; C13-N14-C15-O16 159°; O17 on C18 equatorial; hydrogen bond N2-H···N10 2.17 Å | 2.47 |
| 4 | H25-N1-N2-C3 -144°; N1-N2-C3-C4 162°; N2-C3-C4-O5 -157°; C3-C4-C6-N7 40°; C13-N14-C15-O16 -155°; O17 on C18 equatorial; hydrogen bond N1-H···O16 2.29 Å; hydrogen bond N2-H···N7 2.25 Å | 4.00 |
| 5 | H25-N1-N2-C3 37°; N1-N2-C3-C4 73°; N2-C3-C4-O5 -12°; C3-C4-C6-N7 12°; C13-N14-C15-O16 7°; O17 on C18 equatorial | 7.45 |

NN[C@]1(C(F)(F)F)C[C@H](Sc2onc3ncnnc23)C[C@@H]1C=O

| conformer | shape | relative energy (kcal/mol) |
| --- | --- | --- |
| 1 | H24-N1-N2-C3 94°; N1-N2-C3-C4 175°; N2-C3-C4-F5 -179°; C8-C9-S10-C11 77°; C9-S10-C11-O12 -176°; hydrogen bond N1-H···O23 2.23 Å | 0.00 |
| 2 | H24-N1-N2-C3 84°; N1-N2-C3-C4 -66°; N2-C3-C4-F5 -170°; C8-C9-S10-C11 81°; C9-S10-C11-O12 179° | 0.17 |
| 3 | H24-N1-N2-C3 85°; N1-N2-C3-C4 -66°; N2-C3-C4-F5 -52°; C8-C9-S10-C11 166°; C9-S10-C11-O12 177° | 0.77 |
| 4 | H24-N1-N2-C3 84°; N1-N2-C3-C4 -65°; N2-C3-C4-F5 -170°; C8-C9-S10-C11 74°; C9-S10-C11-O12 -2° | 0.88 |
| 5 | H24-N1-N2-C3 -160°; N1-N2-C3-C4 -70°; N2-C3-C4-F5 59°; C8-C9-S10-C11 -60°; C9-S10-C11-O12 90° | 1.20 |